Electron affinities of radicals (calculated, isolated molecules, 298.15 K, from a machine-learned potential, ±0.03 eV):

radical: anion, electron affinity (eV)
- NCC([CH]C(=O)O)Cc1ccc(Cl)cc1: NCC([CH-]C(=O)O)Cc1ccc(Cl)cc1, 2.199
- NCC(CC([O])=O)Cc1ccc(Cl)cc1: NCC(CC(=O)[O-])Cc1ccc(Cl)cc1, 3.847
- CC(C)(C)c1cccc([N]C(=O)C[N+](=O)[O-])c1: CC(C)(C)c1cccc([N-]C(=O)C[N+](=O)[O-])c1, 3.283
- NNC[N]c1c(C(N)(F)F)ccc(C(N)=O)c1Br: NNC[N-]c1c(C(N)(F)F)ccc(C(N)=O)c1Br, 2.994
- [NH]C(F)(F)c1ccc(C(N)=O)c(Br)c1NCNN: [NH-]C(F)(F)c1ccc(C(N)=O)c(Br)c1NCNN, 3.270
- [NH]C(=O)c1ccc(C(N)(F)F)c(NCNN)c1Br: [NH-]C(=O)c1ccc(C(N)(F)F)c(NCNN)c1Br, 3.342
- [CH2]C(=O)OCCC(C)C=C: C=CC(C)CCOC([CH2-])=O, 1.839
- [CH2]C(=O)C(=CC=C)N(C)C: C=CC=C(C([CH2-])=O)N(C)C, 2.142